Relaxed molecules, calculated positions (nm). Atoms in the order of the SMILES, hydrogens last

# CS/C(C)=C/S(C)(=O)=O

atom x y z
C1 -0.2155 0.2214 0.1395
S2 -0.1482 0.1813 -0.0228
C3 -0.0324 0.0535 0.0125
C4 -0.0599 -0.0354 0.1297
C5 0.0689 0.0429 -0.0753
S6 0.1937 -0.0799 -0.0800
C7 0.1311 -0.1981 -0.1956
O8 0.3085 -0.0182 -0.1393
O9 0.2056 -0.1462 0.0467
H10 -0.2699 0.1380 0.1826
H11 -0.2847 0.3035 0.1219
H12 -0.1373 0.2550 0.2070
H13 0.0095 -0.1184 0.1334
H14 -0.0501 0.0212 0.2223
H15 -0.1624 -0.0721 0.1245
H16 0.0815 0.1156 -0.1545
H17 0.1125 -0.1484 -0.2904
H18 0.0402 -0.2423 -0.1556
H19 0.2089 -0.2734 -0.2067

# O=C(Cc1ccco1)C[C@@H](O)c1ccc(F)cc1

atom x y z
O1 0.2295 -0.1777 0.0132
C2 0.1788 -0.1020 0.0938
C3 0.0860 -0.1544 0.2015
C4 -0.0531 -0.1070 0.1774
C5 -0.1495 -0.1440 0.0892
C6 -0.2614 -0.0582 0.1134
C7 -0.2241 0.0247 0.2137
O8 -0.0970 -0.0030 0.2541
C9 0.2045 0.0469 0.0896
C10 0.2086 0.1022 -0.0536
O11 0.3141 0.0452 -0.1275
C12 0.0731 0.0867 -0.1199
C13 -0.0310 0.1717 -0.0827
C14 -0.1581 0.1577 -0.1368
C15 -0.1792 0.0566 -0.2286
F16 -0.3024 0.0412 -0.2806
C17 -0.0785 -0.0289 -0.2688
C18 0.0485 -0.0129 -0.2139
H19 0.0906 -0.2631 0.2000
H20 0.1191 -0.1181 0.2989
H21 -0.1411 -0.2223 0.0159
H22 -0.3560 -0.0581 0.0622
H23 -0.2736 0.1045 0.2659
H24 0.3018 0.0640 0.1367
H25 0.1291 0.0992 0.1484
H26 0.2307 0.2089 -0.0469
H27 0.3131 -0.0494 -0.1084
H28 -0.0128 0.2505 -0.0106
H29 -0.2394 0.2230 -0.1088
H30 -0.0992 -0.1057 -0.3418
H31 0.1288 -0.0780 -0.2452

# NCOC(=O)OC[SiH3]

atom x y z
N1 0.3364 -0.1152 -0.1322
C2 0.2195 -0.1478 -0.0602
O3 0.1293 -0.0327 -0.0543
C4 0.0164 -0.0562 0.0114
O5 -0.0149 -0.1600 0.0637
O6 -0.0571 0.0555 0.0101
C7 -0.1833 0.0439 0.0786
Si8 -0.2703 0.2102 0.0644
H9 0.3878 -0.0401 -0.0885
H10 0.3159 -0.0893 -0.2275
H11 0.1659 -0.2291 -0.1083
H12 0.2437 -0.1759 0.0419
H13 -0.2420 -0.0363 0.0336
H14 -0.1660 0.0161 0.1826
H15 -0.1884 0.3152 0.1274
H16 -0.2935 0.2429 -0.0774
H17 -0.3995 0.1990 0.1348

# CP(C)CSSCCC#N

atom x y z
C1 0.1531 0.0090 -0.2858
P2 0.0660 -0.0103 -0.1253
C3 -0.1061 -0.0278 -0.1865
C4 0.0606 0.1677 -0.0765
S5 -0.0369 0.1982 0.0737
S6 0.0835 0.1327 0.2236
C7 0.0415 -0.0429 0.2413
C8 -0.1053 -0.0639 0.2769
C9 -0.1374 -0.2062 0.2866
N10 -0.1605 -0.3193 0.2933
H11 0.1524 -0.0863 -0.3384
H12 0.2569 0.0370 -0.2684
H13 0.1057 0.0844 -0.3489
H14 -0.1311 0.0489 -0.2600
H15 -0.1754 -0.0209 -0.1027
H16 -0.1180 -0.1260 -0.2320
H17 0.1615 0.2054 -0.0599
H18 0.0128 0.2285 -0.1539
H19 0.1063 -0.0780 0.3219
H20 0.0679 -0.0956 0.1499
H21 -0.1683 -0.0192 0.2000
H22 -0.1290 -0.0153 0.3715